**Conformers, computed (isolated molecules, atoms numbered as in the SMILES, hydrogens last, from a machine-learned potential, ±0.1 kcal/mol)**

CC(=O)N[C@@H]1CCN[C@H]2CCN[C@H]21:

conformer: shape, energy above the lowest (kcal/mol)
1: C1-C2-N4-C5 -167°; C2-N4-C5-C6 -75°; N4 on C5 equatorial; C10 on C9 axial; N12 on C13 equatorial, 0.00
2: C1-C2-N4-C5 175°; C2-N4-C5-C6 62°; N4 on C5 equatorial; C10 on C9 axial; N12 on C13 equatorial, 1.11
3: C1-C2-N4-C5 -167°; C2-N4-C5-C6 -72°, 1.75
4: C1-C2-N4-C5 -173°; C2-N4-C5-C6 -148°, 1.87
5: C1-C2-N4-C5 174°; C2-N4-C5-C6 66°, 2.34

O=C(O)[C@@H](O)Cn1nnc(CO)n1:

1: O1-C2-O3-H14 178°; O1-C2-C4-O5 -171°; C2-C4-O5-H16 -178°; C2-C4-C6-N7 171°; C4-C6-N7-N8 31°; hydrogen bond O3-H···O5 1.90 Å; hydrogen bond O5-H···N8 2.07 Å, 0.00
2: O1-C2-O3-H14 -3°; O1-C2-C4-O5 -13°; C2-C4-O5-H16 11°; C2-C4-C6-N7 65°; C4-C6-N7-N8 -109°; hydrogen bond O5-H···O1 2.07 Å, 0.10
3: O1-C2-O3-H14 178°; O1-C2-C4-O5 -171°; C2-C4-O5-H16 -175°; C2-C4-C6-N7 170°; C4-C6-N7-N8 27°; hydrogen bond O3-H···O5 1.90 Å; hydrogen bond O5-H···N8 2.09 Å, 0.41
4: O1-C2-O3-H14 178°; O1-C2-C4-O5 -166°; C2-C4-O5-H16 80°; C2-C4-C6-N7 -63°; C4-C6-N7-N8 -37°; hydrogen bond O3-H···O5 2.00 Å; hydrogen bond O5-H···N8 1.99 Å, 0.76

NC(=O)/C(CC(F)F)=N\O:

1: H11-N1-C2-O3 0°; N1-C2-C4-C5 178°; C2-C4-C5-C6 -67°; C4-C5-C6-F7 -59°; C4-N9-O10-H16 180°; hydrogen bond N1-H···O10 1.92 Å, 0.00
2: H11-N1-C2-O3 5°; N1-C2-C4-C5 -151°; C2-C4-C5-C6 93°; C4-C5-C6-F7 -59°; C4-N9-O10-H16 178°; hydrogen bond N1-H···O10 2.01 Å, 1.83
3: H11-N1-C2-O3 166°; N1-C2-C4-C5 -150°; C2-C4-C5-C6 84°; C4-C5-C6-F7 64°; C4-N9-O10-H16 179°; hydrogen bond N1-H···O10 2.03 Å, 2.00

CO[C@@](O)(CCO)CC(C)(C)C:

1: C1-O2-C3-O4 54°; O2-C3-O4-H16 79°; O2-C3-C5-C6 -57°; C3-C5-C6-O7 -65°; C5-C6-O7-H21 171°; hydrogen bond O4-H···O7 1.87 Å, 0.00
2: C1-O2-C3-O4 58°; O2-C3-O4-H16 72°; O2-C3-C5-C6 -54°; C3-C5-C6-O7 -63°; C5-C6-O7-H21 -73°; hydrogen bond O4-H···O7 1.94 Å, 0.13
3: C1-O2-C3-O4 61°; O2-C3-O4-H16 64°; O2-C3-C5-C6 58°; C3-C5-C6-O7 -76°; C5-C6-O7-H21 46°; hydrogen bond O7-H···O2 1.97 Å, 0.50
4: C1-O2-C3-O4 -7°; O2-C3-O4-H16 86°; O2-C3-C5-C6 -57°; C3-C5-C6-O7 -64°; C5-C6-O7-H21 174°; hydrogen bond O4-H···O7 1.88 Å, 2.10
5: C1-O2-C3-O4 -176°; O2-C3-O4-H16 72°; O2-C3-C5-C6 -53°; C3-C5-C6-O7 -63°; C5-C6-O7-H21 -68°; hydrogen bond O4-H···O7 1.96 Å, 2.56